Geometry (computed, isolated molecules, Å, at the energy minimum)

CC(C)[C@@H]1CC[C@@H](/C=N\O)CC[C@H]1C(=O)Cc1ncns1, C15H23N3O2S:

Rotational constants (GHz): 0.449, 0.166, 0.144

44
CC(C)[C@@H]1CC[C@@H](/C=N\O)CC[C@H]1C(=O)Cc1ncns1
C 0.0776 1.5866 -2.8927
C -0.0046 2.1387 -1.4738
C 1.3527 2.6879 -1.0417
C -0.6021 1.1261 -0.4734
C -0.8023 1.7845 0.8974
C -1.9493 1.1977 1.7198
C -1.6511 -0.1213 2.4260
C -2.8740 -0.5792 3.1635
N -2.9145 -1.3208 4.2015
O -1.6190 -1.6842 4.6155
C -1.1667 -1.2360 1.4900
C 0.2122 -0.9490 0.8940
C 0.2055 -0.1831 -0.4461
C -0.2872 -1.1648 -1.4927
O -1.4232 -1.1823 -1.9071
C 0.6640 -2.2758 -1.9696
C 2.1211 -1.9670 -1.9267
N 2.8875 -2.1490 -0.8772
C 4.1493 -1.7328 -1.1833
N 4.4119 -1.2517 -2.3767
S 3.0058 -1.2982 -3.2322
H 0.8256 0.7934 -2.9678
H -0.8792 1.1830 -3.2219
H 0.3801 2.3714 -3.5863
H -0.7061 2.9788 -1.4931
H 1.3126 3.1436 -0.0534
H 1.6909 3.4481 -1.7456
H 2.1155 1.9071 -1.0227
H -1.5970 0.8722 -0.8490
H 0.1210 1.7781 1.4827
H -1.0349 2.8371 0.7173
H -2.2476 1.9248 2.4791
H -2.8150 1.0630 1.0626
H -0.8637 0.0412 3.1666
H -3.8562 -0.2878 2.8066
H -1.8012 -2.2076 5.3986
H -1.9032 -1.3993 0.6975
H -1.1154 -2.1560 2.0720
H 0.8076 -0.3818 1.6118
H 0.7566 -1.8826 0.7457
H 1.2531 0.0309 -0.6685
H 0.3440 -2.5427 -2.9747
H 0.4842 -3.1385 -1.3259
H 4.9348 -1.8027 -0.4466

NN[C@@H]1OCN[C@@H]1C=O, C4H9N3O2:

Rotational constants (GHz): 2.308, 1.531, 1.176

18
NN[C@@H]1OCN[C@@H]1C=O
N 1.1300 -0.9691 1.1753
N 1.3973 0.3824 0.7963
C 0.2301 0.9885 0.2179
O -0.9052 0.9021 1.0760
C -1.9376 0.1673 0.3932
N -1.3080 -0.6068 -0.6446
C -0.2451 0.2950 -1.0815
C 0.8573 -0.4160 -1.8242
O 1.5208 0.1190 -2.6760
H 2.0198 -1.4373 1.2685
H 0.6550 -0.9987 2.0713
H 1.6848 0.9339 1.5966
H 0.4769 2.0359 0.0483
H -2.6370 0.8781 -0.0498
H -2.4508 -0.4628 1.1146
H -0.8500 -1.3960 -0.1979
H -0.6639 1.0523 -1.7448
H 1.0256 -1.4677 -1.5392

NC(=O)[C@@H](N)CC1CC1, C6H12N2O:

Rotational constants (GHz): 2.712, 1.062, 0.931

21
NC(=O)[C@@H](N)CC1CC1
N -0.9998 -0.1381 -2.7230
C -0.3464 0.7265 -1.9186
O 0.6242 1.3753 -2.2673
C -0.9317 0.8592 -0.5094
N -1.8853 -0.2171 -0.2334
C 0.2015 1.0012 0.5086
C 1.0697 -0.2260 0.5981
C 1.9051 -0.4491 1.8222
C 0.7230 -1.3393 1.5555
H -1.8181 -0.5991 -2.3681
H -0.7129 -0.2203 -3.6798
H -1.4947 1.7951 -0.5336
H -1.3843 -1.0219 0.1229
H -2.5267 0.0684 0.4932
H -0.2332 1.2107 1.4900
H 0.8112 1.8580 0.2232
H 1.5229 -0.5269 -0.3377
H 2.8920 -0.8661 1.6972
H 1.8136 0.2735 2.6199
H -0.1445 -1.2062 2.1864
H 0.9143 -2.3579 1.2536

CP(C)[C@@H]1CC[C@H](/N=C/c2ccc3ncnnc3c2)C1, C15H19N4P:

Rotational constants (GHz): 1.210, 0.086, 0.086

39
CP(C)[C@@H]1CC[C@H](/N=C/c2ccc3ncnnc3c2)C1
C -2.9072 2.2306 -3.5671
P -3.7575 1.8219 -1.9903
C -5.2628 1.0198 -2.6739
C -2.8128 0.3144 -1.5168
C -3.4086 -0.3833 -0.2627
C -2.2385 -0.5493 0.7199
C -0.9913 -0.4809 -0.1585
N 0.1900 -0.1581 0.6085
C 1.1738 -0.9597 0.5395
C 2.4182 -0.7290 1.2852
C 2.5553 0.4211 2.1185
C 3.7011 0.6482 2.8245
C 4.7744 -0.2744 2.7305
N 5.9194 -0.0781 3.4219
C 6.8305 -1.0065 3.2480
N 6.7446 -2.1165 2.4639
N 5.6484 -2.3180 1.7928
C 4.6426 -1.4113 1.9065
C 3.4472 -1.6291 1.1811
C -1.3556 0.6253 -1.1463
H -1.9102 2.6159 -3.3575
H -3.4633 3.0094 -4.0879
H -2.8231 1.3589 -4.2192
H -5.8223 0.5444 -1.8688
H -5.9052 1.7749 -3.1255
H -5.0155 0.2688 -3.4268
H -2.8260 -0.3811 -2.3618
H -4.2120 0.2035 0.1853
H -3.8329 -1.3484 -0.5369
H -2.2916 -1.4672 1.3031
H -2.1968 0.2892 1.4163
H -0.8670 -1.4286 -0.7036
H 1.1432 -1.8657 -0.0768
H 1.7191 1.1030 2.1720
H 3.8227 1.5123 3.4616
H 7.7678 -0.9042 3.7761
H 3.3755 -2.5121 0.5595
H -1.2804 1.5832 -0.6236
H -0.6933 0.6568 -2.0107

NCCOc1cccc(O)c1, C8H11NO2:

Rotational constants (GHz): 2.496, 0.559, 0.473

22
NCCOc1cccc(O)c1
N 0.4583 -0.5202 -3.5837
C 0.3879 -1.6495 -2.6645
C 0.6405 -1.1732 -1.2579
O -0.4415 -0.3169 -0.9139
C -0.4247 0.2512 0.3195
C -1.5135 1.0719 0.6270
C -1.5708 1.6831 1.8655
C -0.5625 1.4944 2.8099
C 0.5090 0.6770 2.4866
O 1.5381 0.4400 3.3512
C 0.5908 0.0477 1.2456
H -0.2648 0.1469 -3.3486
H 0.2842 -0.8233 -4.5313
H 1.1701 -2.3628 -2.9255
H -0.5699 -2.1813 -2.6826
H 0.6807 -2.0164 -0.5635
H 1.5805 -0.6185 -1.2146
H -2.2887 1.2107 -0.1112
H -2.4112 2.3179 2.1077
H -0.6118 1.9766 3.7772
H 1.3730 0.9207 4.1648
H 1.4463 -0.5758 1.0421

O=C(O)CC(=O)C(=O)C(=O)O, C5H4O6:

Rotational constants (GHz): 1.501, 0.963, 0.754

15
O=C(O)CC(=O)C(=O)C(=O)O
O -0.1381 0.4638 -1.5434
C -0.1505 -0.7343 -1.3993
O -0.5892 -1.5835 -2.3321
C 0.3131 -1.4408 -0.1596
C 1.0740 -0.5197 0.7632
O 2.0216 -0.8840 1.4098
C 0.6217 0.9443 0.8966
O 1.4106 1.8536 0.9278
C -0.8695 1.2159 1.1031
O -1.6697 0.3307 1.2330
O -1.1625 2.5067 1.1625
H -0.8885 -1.0507 -3.0808
H 0.9310 -2.3012 -0.4046
H -0.5751 -1.7937 0.3689
H -0.3291 2.9930 1.0549